Reaction enthalpies from bond strengths, computed (gas phase, 298.15 K, bond dissociation enthalpies in kcal/mol, ±0.5 kcal/mol)

NCOC(=O)NCC=O + hydrogen fluoride, F → NCOC(=O)NCF + formaldehyde, C=O: ΔH 15.0 kcal/mol
  broken: C-C in NCOC(=O)NCC=O 76.1, F-H in hydrogen fluoride, F 136.3
  formed: C-F in NCOC(=O)NCF 109.3, C-H in formaldehyde, C=O 88.1